Computed interaction energies (gas phase, molecules kept rigid in the shapes that they have in contact, zero with the same shapes far apart, ±0.1 kcal/mol)

[SH-] and C[N+](=O)[O-], S···H:

| distance (Å) | interaction energy (kcal/mol) |
| --- | --- |
| 2.00 | -11.8 |
| 2.20 | -14.7 |
| 2.40 | -15.4 |
| 2.60 | -14.9 |
| 2.80 | -14.0 |
| 3.10 | -12.3 |
| 3.40 | -10.6 |
| 3.90 | -8.3 |
| 4.40 | -6.6 |
| 5.40 | -4.3 |
| 6.40 | -3.0 |
| 8.40 | -1.8 |

[C-]#[N+]CC(F)F and CC, C···C:

| distance (Å) | interaction energy (kcal/mol) |
| --- | --- |
| 3.27 | -0.8 |
| 3.47 | -1.8 |
| 3.67 | -1.9 |
| 3.87 | -1.8 |
| 4.07 | -1.6 |
| 4.37 | -1.2 |
| 4.67 | -0.8 |
| 5.17 | -0.5 |
| 5.67 | -0.3 |
| 6.67 | -0.1 |
| 7.67 | -0.1 |
| 9.67 | 0.0 |